Isomers of C13H26N2O (computed, isolated molecules, 298.15 K, ±1.1 kJ/mol):

isomer: relative enthalpy (kJ/mol)
CO[C@H]1CNC[C@@H](CC[C@H]2CCCCN2)C1: 0
CO[C@H]1CNC[C@H](CC[C@H]2CCCCN2)C1: 1
CO[C@H]1CNC[C@@H](CC[C@@H]2CCCCN2)C1: 19
CO[C@H]1CNC[C@H](CC[C@@H]2CCCCN2)C1: 32